# Enthalpies of isomers (computed, gas phase, 298.15 K)

## C10H11F3 (±2 kJ/mol)

isomer: enthalpy above the lowest of these (kJ/mol)
FC(F)(F)CCCc1ccccc1: 0.0
CC(C)(c1ccccc1)C(F)(F)F: 3.0
CC(C)c1ccc(C(F)(F)F)cc1: 5.8
CCCc1ccc(C(F)(F)F)cc1: 9.2
Fc1ccc(CCCC(F)F)cc1: 55.1
C=CC[C@@H]1C=C[C@H](C(F)(F)F)C=C1: 157.6
FC(F)(F)[C@@H]1C=C[C@H](C2CC2)C=C1: 181.6
C#CC[C@H]1C=CCC[C@@H]1C(F)(F)F: 211.1

## C11H10O3 (±3 kJ/mol)

COC(=O)c1cc2ccc(C)cc2o1: 0.0
CC(=O)c1ccc2cc(CO)oc2c1: 28.5
CC(=O)c1cc2ccc(CO)cc2o1: 34.1
COc1cc2ccc(C(C)=O)cc2o1: 51.5
COc1ccc(-c2ccc(O)o2)cc1: 95.6
COc1ccc(Oc2ccccc2)o1: 157.6
C#Cc1cccc(OCC(=O)OC)c1: 195.9
C#CCOc1cccc(C(=O)OC)c1: 196.5

## C12H14 (±0.9 kJ/mol)

Cc1ccc(/C=C/C2CC2)cc1: 0.0
Cc1ccc(/C=C\C2CC2)cc1: 2.0

## C8H4N4O2 (±3 kJ/mol)

N#Cc1nc2ccc([N+](=O)[O-])cc2[nH]1: 0.0
N#Cc1ccc2nc([N+](=O)[O-])[nH]c2c1: 4.5
Oc1cnncc1C#Cc1cnno1: 183.6

## C8H14O3 (±0.9 kJ/mol)

CC(C)(C)[C@H]1O[C@@H]1CC(=O)O: 0.0
CC(C)(C)[C@H]1O[C@H]1CC(=O)O: 16.5

## C7H15NO (±0.8 kJ/mol)

N[C@H]1CC[C@@H](CCO)C1: 0.0
N[C@H]1CC[C@H](CCO)C1: 12.0

## C17H16N4O2 (±1.4 kJ/mol)

C=C[C@H](Oc1cc2cnccc2c2nnncc12)[C@H]1CCCO1: 0.0
C=C[C@H](Oc1cc2cnccc2c2nnncc12)[C@@H]1CCCO1: 1.6

## C5H9NO3 (±1.7 kJ/mol)

CC(=O)N[C@H](O)CC=O: 0.0
C=CC[C@](N)(O)C(=O)O: 23.3
N#CCC(O)(O)CCO: 36.5
CO[C@](O)(CO)CC#N: 91.0